A relaxed molecule: calculated positions (Å); atoms in no particular order

atom x y z
H1 -0.77 1.74 -0.87
H2 1.60 -1.52 0.60
H3 3.91 -1.55 -0.07
O4 -3.00 -2.17 1.59
C5 0.19 1.26 -0.73
H6 4.64 -0.29 -0.88
C7 -2.15 -0.23 0.50
C8 1.33 1.86 -1.23
H9 -0.70 -1.64 0.93
C10 1.53 -0.57 0.08
H11 -5.20 -1.02 1.53
H12 3.47 1.74 -1.46
H13 -2.43 0.73 0.08
C14 -3.21 -1.07 1.11
C15 0.28 0.03 -0.07
H16 -4.61 0.41 0.76
N17 3.93 -0.56 -0.21
N18 -4.45 -0.52 1.09
C19 2.69 0.03 -0.42
C20 -0.88 -0.67 0.48
C21 2.58 1.25 -1.08
H22 1.26 2.80 -1.75

Bonds of each atom but hydrogen, with their lengths:
O4: C14 1.22
C5: H1 1.08, C8 1.38, C15 1.40
C7: H13 1.08, C14 1.48, C20 1.34
C8: C5 1.38, C21 1.40, H22 1.08
C10: H2 1.09, C15 1.39, C19 1.40
C14: O4 1.22, C7 1.48, N18 1.36
C15: C5 1.40, C10 1.39, C20 1.46
N17: H3 1.00, H6 1.01, C19 1.39
N18: H11 1.00, C14 1.36, H16 1.00
C19: C10 1.40, N17 1.39, C21 1.39
C20: C7 1.34, H9 1.08, C15 1.46
C21: C8 1.40, H12 1.08, C19 1.39

Double bonds: O4=C14, C7=C20
Aromatic bonds: C5:C8, C5:C15, C8:C21, C10:C15, C10:C19, C19:C21

SMILES: NC(=O)/C=C/c1cccc(N)c1

Atoms in the order of the SMILES: N18, C14, O4, C7, C20, C15, C5, C8, C21, C19, N17, C10